Conformers (calculated, isolated molecules, atoms numbered as in the SMILES, hydrogens last, machine-learned potential, ±0.1 kcal/mol)

CP(C)[C@@H]1CC[C@H]1c1cccs1

conformer  shape                                relative energy (kcal/mol)
1          C1-P2-C4-C5 -77°; C6-C7-C8-C9 -125°  0.00
2          C1-P2-C4-C5 171°; C6-C7-C8-C9 -119°  0.63
3          C1-P2-C4-C5 179°; C6-C7-C8-C9 55°    0.65
4          C1-P2-C4-C5 67°; C6-C7-C8-C9 58°     1.11
5          C1-P2-C4-C5 -55°; C6-C7-C8-C9 136°   1.69

CS(=O)(=O)c1ncc(NC(=O)c2ncsn2)nc1Cl

conformer  shape                                                                                                    relative energy (kcal/mol)
1          C1-S2-C5-N6 0°; C7-C8-N9-C10 0°; C8-N9-C10-O11 0°; N9-C10-C12-N13 0°                                     0.00
2          C1-S2-C5-N6 -110°; C7-C8-N9-C10 3°; C8-N9-C10-O11 0°; N9-C10-C12-N13 1°                                  2.50
3          C1-S2-C5-N6 -109°; C7-C8-N9-C10 2°; C8-N9-C10-O11 -1°; N9-C10-C12-N13 -180°                              2.81
4          C1-S2-C5-N6 0°; C7-C8-N9-C10 179°; C8-N9-C10-O11 0°; N9-C10-C12-N13 1°; hydrogen bond N9-H···N13 2.13 Å  7.44

Nc1ccc(/C=C/Oc2ccccc2)cc1

conformer  shape                                                                      relative energy (kcal/mol)
1          H17-N1-C2-C3 -156°; C4-C5-C6-C7 -21°; C6-C7-O8-C9 146°; C7-O8-C9-C10 -24°  0.00
2          H17-N1-C2-C3 -27°; C4-C5-C6-C7 159°; C6-C7-O8-C9 147°; C7-O8-C9-C10 156°   0.02
3          H17-N1-C2-C3 -29°; C4-C5-C6-C7 15°; C6-C7-O8-C9 2°; C7-O8-C9-C10 82°       1.05

Nc1ccc(/C=C\Oc2ccccc2)cc1

conformer  shape                                                                       relative energy (kcal/mol)
1          H17-N1-C2-C3 27°; C4-C5-C6-C7 2°; C6-C7-O8-C9 152°; C7-O8-C9-C10 152°       0.00
2          H17-N1-C2-C3 27°; C4-C5-C6-C7 -176°; C6-C7-O8-C9 152°; C7-O8-C9-C10 152°    0.00
3          H17-N1-C2-C3 -158°; C4-C5-C6-C7 -178°; C6-C7-O8-C9 155°; C7-O8-C9-C10 154°  0.01

CC(C)(C)[C@@H]1NCNC[C@@H]1CC(=O)c1nocc1NO

conformer  shape                                                                                                                                                                           relative energy (kcal/mol)
1          C1-C2-C5-N6 48°; C9-C10-C11-C12 55°; C10-C11-C12-O13 76°; C11-C12-C14-N15 -7°; C17-C18-N19-O20 -27°; C2 on C5 equatorial; C11 on C10 axial; hydrogen bond N19-H···O13 2.29 Å    0.00
2          C1-C2-C5-N6 48°; C9-C10-C11-C12 47°; C10-C11-C12-O13 -101°; C11-C12-C14-N15 -2°; C17-C18-N19-O20 -28°; C2 on C5 equatorial; C11 on C10 axial; hydrogen bond N19-H···O13 2.30 Å  0.50
3          C1-C2-C5-N6 175°; C9-C10-C11-C12 133°; C10-C11-C12-O13 114°; C11-C12-C14-N15 1°; C17-C18-N19-O20 30°; C2 on C5 equatorial; C11 on C10 axial; hydrogen bond N19-H···O13 2.28 Å   2.62
4          C1-C2-C5-N6 167°; C9-C10-C11-C12 63°; C10-C11-C12-O13 14°; C11-C12-C14-N15 9°; C17-C18-N19-O20 28°; C2 on C5 equatorial; C11 on C10 axial; hydrogen bond N19-H···O13 2.28 Å     3.68
5          C1-C2-C5-N6 47°; C9-C10-C11-C12 -68°; C10-C11-C12-O13 -105°; C11-C12-C14-N15 18°; C17-C18-N19-O20 24°; C2 on C5 equatorial; C11 on C10 axial; hydrogen bond N19-H···O13 2.28 Å  4.78

CC(C)[C@@H]1C[C@@H](Br)C[C@@H](N)[C@@H]1C=O

conformer  shape                                                                                                                                                                          relative energy (kcal/mol)
1          C1-C2-C4-C5 -44°; C8-C9-N10-H28 -52°; C9-C11-C12-O13 -2°; C2 on C4 axial; Br7 on C6 equatorial; N10 on C9 equatorial; C12 on C11 equatorial; hydrogen bond N10-H···O13 2.22 Å  0.00
2          C1-C2-C4-C5 179°; C8-C9-N10-H28 -64°; C9-C11-C12-O13 167°; C2 on C4 axial; Br7 on C6 equatorial; N10 on C9 equatorial; C12 on C11 equatorial                                   1.59
3          C1-C2-C4-C5 173°; C8-C9-N10-H28 -148°; C9-C11-C12-O13 -9°; C2 on C4 equatorial; Br7 on C6 axial; N10 on C9 axial; C12 on C11 axial                                             2.29
4          C1-C2-C4-C5 -71°; C8-C9-N10-H28 -60°; C9-C11-C12-O13 149°; C2 on C4 axial; Br7 on C6 equatorial; N10 on C9 equatorial; C12 on C11 equatorial                                   2.78
5          C1-C2-C4-C5 177°; C8-C9-N10-H28 -46°; C9-C11-C12-O13 172°; C2 on C4 axial; Br7 on C6 equatorial; N10 on C9 equatorial; C12 on C11 equatorial                                   2.92